Calculated bond dissociation enthalpy by substituent (gas phase, 298.15 K, ±0.5 kcal/mol)

substituent: molecule | product | bond dissociation enthalpy (kcal/mol)
- H: NC(=O)c1ccccc1 (carbamoylbenzene) | NC(=O)c1[c]cccc1 + [H] | 110.8
- hydroxymethyl: NC(=O)c1cccc(CO)c1 | NC(=O)c1[c]ccc(CO)c1 + [H] | 111.1
- methyl: Cc1cccc(C(N)=O)c1 | Cc1cc[c]c(C(N)=O)c1 + [H] | 111.1
- phenyl: NC(=O)c1cccc(-c2ccccc2)c1 | NC(=O)c1[c]ccc(-c2ccccc2)c1 + [H] | 111.2
- mercapto: NC(=O)c1cccc(S)c1 | NC(=O)c1[c]ccc(S)c1 + [H] | 111.3
- formyl: NC(=O)c1cccc(C=O)c1 | NC(=O)c1[c]ccc(C=O)c1 + [H] | 111.4
- bromo: NC(=O)c1cccc(Br)c1 | NC(=O)c1[c]ccc(Br)c1 + [H] | 111.7
- chloro: NC(=O)c1cccc(Cl)c1 | NC(=O)c1[c]ccc(Cl)c1 + [H] | 111.7
- carboxy: NC(=O)c1cccc(C(=O)O)c1 | NC(=O)c1[c]ccc(C(=O)O)c1 + [H] | 111.7
- amino: NC(=O)c1cccc(N)c1 | NC(=O)c1[c]ccc(N)c1 + [H] | 111.9
- dimethylamino: CN(C)c1cccc(C(N)=O)c1 | CN(C)c1cc[c]c(C(N)=O)c1 + [H] | 112.0
- acetoxy: CC(=O)Oc1cccc(C(N)=O)c1 | CC(=O)Oc1cc[c]c(C(N)=O)c1 + [H] | 112.1